Tautomers, calculated (gas phase, 298.15 K, from a machine-learned potential, ±2 kJ/mol):

tautomer A: tautomer B; ΔH (A to B) (kJ/mol); ΔG (A to B) (kJ/mol)
CC(=O)c1ccc(C#N)nc1: C=C(O)c1ccc(C#N)nc1; 47.0; 48.7